Calculated dissociation curves (gas phase, molecules kept rigid in the shapes that they have in contact, zero with the same shapes far apart, machine-learned potential, ±0.1 kcal/mol)

**NC/C=C/Cl and CC(=O)O, N···H**

distance (Å): interaction energy (kcal/mol)
- 1.36: -5.2
- 1.56: -12.1
- 1.76: -13.6
- 1.96: -12.8
- 2.16: -11.1
- 2.46: -8.4
- 2.76: -6.1
- 3.26: -3.6
- 3.76: -2.1
- 4.76: -0.8
- 5.76: -0.3
- 7.76: -0.1

**CC(O)=S and Oc1ccccc1, O···H**

- 1.60: -2.0
- 1.80: -5.1
- 2.00: -5.7
- 2.20: -5.4
- 2.40: -4.7
- 2.70: -3.5
- 3.00: -2.6
- 3.50: -1.5
- 4.00: -0.9
- 5.00: -0.3
- 6.00: -0.1
- 8.00: 0.0

**N=C(O)CCO and CBr, H···Br**

- 2.10: -2.2
- 2.30: -5.4
- 2.50: -6.0
- 2.70: -5.7
- 2.90: -4.9
- 3.20: -3.7
- 3.50: -2.7
- 4.00: -1.6
- 4.50: -1.0
- 5.50: -0.4
- 6.50: -0.2
- 8.50: -0.1

**O=C(O)CCO and CC(N)=O, H···O**

- 1.40: -5.7
- 1.60: -11.8
- 1.80: -13.1
- 2.00: -12.4
- 2.20: -10.9
- 2.50: -8.6
- 2.80: -6.6
- 3.30: -4.2
- 3.80: -2.8
- 4.80: -1.5
- 5.80: -0.9
- 7.80: -0.4

**c1cc[nH]c1 and Oc1ccccc1, C···H**

- 1.93: -3.3
- 2.13: -6.2
- 2.33: -6.9
- 2.53: -6.5
- 2.73: -5.7
- 3.03: -4.5
- 3.33: -3.4
- 3.83: -2.1
- 4.33: -1.3
- 5.33: -0.6
- 6.33: -0.3
- 8.33: -0.1

**CSC and CF, S···C**

- 3.40: -1.4
- 3.60: -2.9
- 3.80: -3.2
- 4.00: -3.0
- 4.20: -2.7
- 4.50: -2.0
- 4.80: -1.5
- 5.30: -0.9
- 5.80: -0.6
- 6.80: -0.3
- 7.80: -0.2
- 9.80: -0.1